Geometry, computed (gas phase, Å, at the energy minimum):

C[C@@H]1CC[C@H](c2ccccc2)C1=O, C12H14O

Rotational constants (GHz): 1.466, 0.563, 0.508

27
C[C@@H]1CC[C@H](c2ccccc2)C1=O
C 1.661 -0.087 2.661
C 0.478 0.723 2.165
C -0.850 -0.020 2.032
C -1.628 0.797 0.992
C -0.582 1.188 -0.054
C -0.350 0.187 -1.171
C 0.506 0.545 -2.218
C 0.768 -0.338 -3.255
C 0.182 -1.601 -3.265
C -0.666 -1.968 -2.229
C -0.929 -1.080 -1.188
C 0.708 1.307 0.776
O 1.742 1.789 0.386
H 1.823 -0.952 2.016
H 2.567 0.515 2.653
H 1.487 -0.446 3.675
H 0.330 1.593 2.816
H -1.380 -0.111 2.978
H -0.661 -1.029 1.658
H -2.011 1.704 1.463
H -2.479 0.267 0.570
H -0.781 2.160 -0.506
H 0.973 1.521 -2.206
H 1.429 -0.041 -4.057
H 0.384 -2.290 -4.073
H -1.127 -2.946 -2.224
H -1.594 -1.388 -0.395

O=C(O)OC[C@@H]1CC[C@]2(C#CC3CN(C#CF)C3)CCN[C@H]2CO1, C17H21FN2O4

Rotational constants (GHz): 0.242, 0.165, 0.118

45
O=C(O)OC[C@@H]1CC[C@]2(C#CC3CN(C#CF)C3)CCN[C@H]2CO1
O 1.839 -2.921 -0.123
C 2.387 -2.982 0.948
O 3.706 -3.131 1.122
O 1.815 -2.915 2.140
C 0.385 -2.758 2.127
C -0.034 -1.346 1.758
C 0.720 -0.295 2.572
C 0.076 1.096 2.614
C -0.661 1.526 1.343
C 0.119 1.253 0.131
C 0.748 1.005 -0.872
C 1.477 0.637 -2.070
C 0.953 1.144 -3.433
N 1.255 -0.192 -3.994
C 0.463 -0.713 -4.961
C -0.266 -1.168 -5.798
F -0.947 -1.670 -6.767
C 1.264 -0.788 -2.637
C -1.078 3.008 1.354
C -2.305 3.065 0.415
N -2.784 1.674 0.241
C -2.074 0.894 1.244
C -2.144 -0.592 0.980
O -1.440 -1.329 1.966
H 4.084 -3.188 0.239
H -0.055 -3.473 1.436
H 0.074 -2.982 3.144
H 0.167 -1.192 0.698
H 1.722 -0.219 2.145
H 0.845 -0.650 3.597
H 0.850 1.829 2.847
H -0.653 1.138 3.425
H 2.539 0.853 -1.963
H -0.120 1.347 -3.400
H 1.482 1.965 -3.910
H 2.038 -1.530 -2.465
H 0.289 -1.192 -2.353
H -0.271 3.666 1.040
H -1.363 3.275 2.373
H -2.051 3.488 -0.555
H -3.095 3.676 0.849
H -2.485 1.348 -0.671
H -2.540 1.079 2.218
H -1.750 -0.822 -0.017
H -3.181 -0.918 1.025

O=C(N[C@@H]1CC[C@@H]2CSCC[C@H]2C1)[C@H]1C[C@@H]2CCCS[C@@H]2CCN1, C19H32N2OS2

Rotational constants (GHz): 0.453, 0.073, 0.069

56
O=C(N[C@@H]1CC[C@@H]2CSCC[C@H]2C1)[C@H]1C[C@@H]2CCCS[C@@H]2CCN1
O -2.541 -0.168 0.507
C -1.568 0.039 -0.203
N -0.497 0.751 0.218
C -0.407 1.283 1.565
C 0.429 2.558 1.580
C 0.362 3.232 2.963
C 0.106 2.212 4.075
C 0.441 2.751 5.469
S 2.152 2.421 5.942
C 2.064 0.599 5.936
C 1.026 0.040 4.955
C 0.867 0.928 3.731
C 0.161 0.248 2.558
C -1.512 -0.426 -1.658
C -0.122 -0.969 -2.060
C -0.197 -2.056 -3.130
C 1.166 -2.709 -3.381
C 2.186 -1.827 -4.095
C 1.695 -1.400 -5.469
S 0.175 -0.429 -5.368
C -0.850 -1.613 -4.443
C -2.228 -0.957 -4.299
C -3.116 -1.519 -3.194
N -2.534 -1.430 -1.848
H 0.309 0.810 -0.379
H -1.430 1.525 1.852
H 0.075 3.238 0.805
H 1.464 2.304 1.334
H -0.425 3.988 2.974
H 1.305 3.744 3.168
H -0.961 1.961 4.085
H 0.316 3.834 5.510
H -0.216 2.321 6.225
H 1.870 0.246 6.948
H 3.064 0.272 5.653
H 1.331 -0.966 4.661
H 0.056 -0.060 5.448
H 1.871 1.223 3.409
H 0.862 -0.403 2.029
H -0.656 -0.384 2.915
H -1.706 0.489 -2.234
H 0.353 -1.418 -1.182
H 0.514 -0.147 -2.400
H -0.850 -2.831 -2.721
H 1.575 -3.044 -2.425
H 1.009 -3.609 -3.984
H 3.121 -2.381 -4.206
H 2.408 -0.938 -3.502
H 1.518 -2.273 -6.102
H 2.421 -0.763 -5.973
H -0.949 -2.506 -5.068
H -2.760 -1.060 -5.245
H -2.101 0.117 -4.150
H -4.070 -0.984 -3.247
H -3.330 -2.571 -3.405
H -3.246 -1.291 -1.143

O=C(CCF)OCCF, C5H8F2O2

Rotational constants (GHz): 4.401, 0.679, 0.665

17
O=C(CCF)OCCF
O -1.029 -0.678 0.566
C -0.120 -0.346 -0.151
C 0.725 -1.297 -0.959
C -0.090 -2.456 -1.472
F -0.980 -1.992 -2.430
O 0.288 0.923 -0.307
C -0.437 1.897 0.456
C 0.038 1.955 1.881
F 1.338 2.430 1.926
H 1.206 -0.767 -1.777
H 1.509 -1.674 -0.298
H 0.546 -3.201 -1.946
H -0.671 -2.910 -0.673
H -1.500 1.663 0.435
H -0.248 2.843 -0.043
H 0.019 0.971 2.344
H -0.592 2.640 2.449

N#Cc1ccc(-c2ccc(C(N)=O)cc2)cc1, C14H10N2O

Rotational constants (GHz): 2.301, 0.168, 0.160

27
N#Cc1ccc(-c2ccc(C(N)=O)cc2)cc1
N -2.646 2.900 5.510
C -2.185 2.422 4.561
C -1.618 1.828 3.385
C -2.450 1.253 2.424
C -1.897 0.680 1.290
C -0.513 0.669 1.092
C 0.073 0.058 -0.119
C 1.178 0.638 -0.749
C 1.724 0.067 -1.888
C 1.188 -1.107 -2.414
C 1.828 -1.671 -3.642
N 1.568 -2.986 -3.906
O 2.520 -0.989 -4.374
C 0.082 -1.687 -1.795
C -0.472 -1.108 -0.661
C 0.308 1.251 2.064
C -0.234 1.826 3.202
H -3.520 1.267 2.566
H -2.547 0.257 0.537
H 1.593 1.557 -0.360
H 2.564 0.521 -2.393
H 2.095 -3.392 -4.659
H 1.268 -3.596 -3.170
H -0.373 -2.578 -2.206
H -1.322 -1.576 -0.184
H 1.381 1.232 1.937
H 0.406 2.266 3.953